**Enthalpies of homolysis, calculated (isolated molecules, 298.15 K, machine-learned potential, ±2 kJ/mol)**

NCCNC(=O)CC1CO1:

| bond | radicals formed | enthalpy of homolysis (kJ/mol) |
| --- | --- | --- |
| C-C | [CH2]N + [CH2]NC(=O)CC1CO1 | 324 |
| C-C | NCCN[C]=O + [CH2]C1CO1 | 363 |
| C-N | [NH2] + [CH2]CNC(=O)CC1CO1 | 369 |
| C-H | N[CH]CNC(=O)CC1CO1 + [H] | 380 |
| C-H | NC[CH]NC(=O)CC1CO1 + [H] | 390 |
| C-C | [CH2]C(=O)NCCN + [CH]1CO1 | 394 |
| C-H | NCCNC(=O)[CH]C1CO1 + [H] | 396 |
| C-N | [NH]CCN + O=[C]CC1CO1 | 417 |
| C-N | [CH2]CN + [NH]C(=O)CC1CO1 | 420 |
| N-H | [NH]CCNC(=O)CC1CO1 + [H] | 425 |
| C-H | NCCNC(=O)C[C]1CO1 + [H] | 428 |
| C-H | NCCNC(=O)CC1[CH]O1 + [H] | 438 |
| N-H | NCC[N]C(=O)CC1CO1 + [H] | 457 |

NCCNC(=O)CC=O:

| bond | radicals formed | enthalpy of homolysis (kJ/mol) |
| --- | --- | --- |
| C-C | [CH2]N + [CH2]NC(=O)CC=O | 320 |
| C-C | [CH2]C(=O)NCCN + [CH]=O | 333 |
| C-C | NCCN[C]=O + [CH2]C=O | 335 |
| C-N | [NH2] + [CH2]CNC(=O)CC=O | 365 |
| C-H | NCCNC(=O)C[C]=O + [H] | 375 |
| C-H | NCCNC(=O)[CH]C=O + [H] | 378 |
| C-H | N[CH]CNC(=O)CC=O + [H] | 379 |
| C-H | NC[CH]NC(=O)CC=O + [H] | 387 |
| C-N | [NH]CCN + O=[C]CC=O | 414 |
| C-N | [CH2]CN + [NH]C(=O)CC=O | 416 |
| N-H | [NH]CCNC(=O)CC=O + [H] | 420 |
| N-H | NCC[N]C(=O)CC=O + [H] | 454 |

NCCNC(=O)CCN:

| bond | radicals formed | enthalpy of homolysis (kJ/mol) |
| --- | --- | --- |
| C-C | [CH2]N + [CH2]NC(=O)CCN | 318 |
| C-C | [CH2]C(=O)NCCN + [CH2]N | 336 |
| C-N | [NH2] + [CH2]CNC(=O)CCN | 364 |
| C-N | [CH2]CC(=O)NCCN + [NH2] | 364 |
| C-C | NCCN[C]=O + [CH2]CN | 373 |
| C-H | N[CH]CNC(=O)CCN + [H] | 382 |
| C-H | NC[CH]NC(=O)CCN + [H] | 385 |
| C-H | N[CH]CC(=O)NCCN + [H] | 386 |
| C-H | NC[CH]C(=O)NCCN + [H] | 405 |
| C-N | [NH]CCN + NCC[C]=O | 408 |
| C-N | [CH2]CN + [NH]C(=O)CCN | 410 |
| N-H | [NH]CCNC(=O)CCN + [H] | 415 |
| N-H | [NH]CCC(=O)NCCN + [H] | 421 |
| N-H | NCC[N]C(=O)CCN + [H] | 452 |

NCCNC(=O)CCc1ccccc1:

| bond | radicals formed | enthalpy of homolysis (kJ/mol) |
| --- | --- | --- |
| C-C | [CH2]C(=O)NCCN + [CH2]c1ccccc1 | 321 |
| C-C | [CH2]N + [CH2]NC(=O)CCc1ccccc1 | 331 |
| C-N | [NH2] + [CH2]CNC(=O)CCc1ccccc1 | 370 |
| C-C | NCCN[C]=O + [CH2]Cc1ccccc1 | 378 |
| C-H | NCCNC(=O)C[CH]c1ccccc1 + [H] | 383 |
| C-H | NC[CH]NC(=O)CCc1ccccc1 + [H] | 391 |
| C-H | N[CH]CNC(=O)CCc1ccccc1 + [H] | 394 |
| C-H | NCCNC(=O)[CH]Cc1ccccc1 + [H] | 405 |
| C-N | [NH]CCN + O=[C]CCc1ccccc1 | 415 |
| N-H | [NH]CCNC(=O)CCc1ccccc1 + [H] | 418 |
| C-N | [CH2]CN + [NH]C(=O)CCc1ccccc1 | 418 |
| C-C | [CH2]CC(=O)NCCN + [c]1ccccc1 | 441 |
| N-H | NCC[N]C(=O)CCc1ccccc1 + [H] | 459 |
| C-H | NCCNC(=O)CCc1c[c]ccc1 + [H] | 471 |
| C-H | NCCNC(=O)CCc1cc[c]cc1 + [H] | 472 |
| C-H | NCCNC(=O)CCc1[c]cccc1 + [H] | 476 |

NCCNC(=O)CCl:

| bond | radicals formed | enthalpy of homolysis (kJ/mol) |
| --- | --- | --- |
| C-C | [CH2]N + [CH2]NC(=O)CCl | 326 |
| C-Cl | [CH2]C(=O)NCCN + [Cl] | 336 |
| C-C | NCCN[C]=O + [CH2]Cl | 358 |
| C-N | [NH2] + [CH2]CNC(=O)CCl | 368 |
| C-H | NC[CH]NC(=O)CCl + [H] | 387 |
| C-H | NCCNC(=O)[CH]Cl + [H] | 390 |
| C-H | N[CH]CNC(=O)CCl + [H] | 390 |
| C-N | [NH]CCN + O=[C]CCl | 416 |
| N-H | [NH]CCNC(=O)CCl + [H] | 420 |
| C-N | [CH2]CN + [NH]C(=O)CCl | 424 |
| N-H | NCC[N]C(=O)CCl + [H] | 464 |

NCCNC(=O)CF:

| bond | radicals formed | enthalpy of homolysis (kJ/mol) |
| --- | --- | --- |
| C-C | [CH2]N + [CH2]NC(=O)CF | 326 |
| C-N | [NH2] + [CH2]CNC(=O)CF | 367 |
| C-C | NCCN[C]=O + [CH2]F | 372 |
| C-H | N[CH]CNC(=O)CF + [H] | 382 |
| C-H | NC[CH]NC(=O)CF + [H] | 387 |
| C-H | NCCNC(=O)[CH]F + [H] | 399 |
| N-H | [NH]CCNC(=O)CF + [H] | 419 |
| C-N | [NH]CCN + O=[C]CF | 422 |
| C-N | [CH2]CN + [NH]C(=O)CF | 428 |
| C-F | [CH2]C(=O)NCCN + [F] | 455 |
| N-H | NCC[N]C(=O)CF + [H] | 464 |